**Geometry (calculated, gas phase, Å, at the energy minimum)**

25
C8H14FNO
H 0.190 2.405 -2.398
H -2.570 -0.634 0.925
C -1.031 0.253 -0.095
C 0.959 1.374 -0.613
F 2.898 0.023 -0.416
H 0.646 -1.994 -0.455
H -1.582 -3.916 1.576
O 0.156 0.213 -0.788
H 1.052 1.599 0.454
C -1.589 -0.810 0.504
H -1.323 -2.555 2.683
C 0.381 2.551 -1.341
H 0.421 -3.464 0.507
N -1.156 -2.125 0.606
H 2.972 1.901 -1.130
H 2.226 0.674 -2.194
H 0.269 3.863 0.302
C 0.099 3.714 -0.756
C 0.268 -2.386 0.480
H 0.840 -1.931 1.299
C -1.749 -2.849 1.714
C 2.319 1.030 -1.167
H -0.308 4.543 -1.317
H -2.822 -2.672 1.739
H -1.567 1.193 -0.118

Structure: C=C[C@H](CF)O/C=C\N(C)C

47
C17H23ClF3NOSi
C 0.639 1.803 -0.991
C -2.414 2.103 3.132
C -1.539 2.748 0.987
C -1.253 1.415 0.686
H 0.622 -0.488 -2.587
H 1.176 -0.752 0.751
H -1.294 3.516 0.272
H -1.482 -1.814 -1.067
F -1.199 0.940 -2.975
H 2.442 0.083 -4.017
H 1.028 -3.123 -0.169
C 2.889 1.735 -1.874
H 4.536 0.944 -3.065
H 3.116 -1.340 -3.215
C -0.676 1.071 -0.674
C 0.772 -1.575 1.347
H -0.497 0.001 -0.725
H -2.984 -1.824 -0.162
C 3.760 0.597 -2.387
H -2.353 0.022 3.577
Cl -1.910 -3.918 -0.134
C -1.937 -2.120 -0.128
N 1.625 1.067 -1.548
H 4.239 0.085 -1.552
C -1.685 1.335 -1.783
F -2.810 0.639 -1.577
C -1.535 0.397 1.621
H 1.705 -1.034 -1.293
H 1.119 -1.377 2.366
O 0.787 2.988 -0.737
H 3.284 2.236 -0.993
C -1.744 -2.390 2.879
H -1.299 -2.043 3.813
C -2.121 0.777 2.838
C 1.567 -0.297 -2.087
H -1.495 -3.444 2.756
H -2.829 -2.315 2.966
H 0.966 -3.742 1.466
C -2.115 3.090 2.204
H 2.716 2.494 -2.639
H 2.419 -2.927 0.897
C 1.329 -2.914 0.858
H -2.329 4.127 2.421
F -2.022 2.614 -1.907
H -2.868 2.360 4.079
C 2.747 -0.329 -3.054
Si -1.097 -1.423 1.425

Structure: CC[Si@](C)(CCl)c1ccccc1[C@H](C(=O)N1CCCC1)C(F)(F)F